**Calculated proton affinities (isolated molecules, 298.15 K, from a machine-learned potential, ±2 kJ/mol)**

CP(C)(=O)C1CCCC1CO

| ion formed | atom | proton affinity (kJ/mol) |
| --- | --- | --- |
| CP(C)(=[OH+])C1CCCC1CO | O | 973.7 |

CP(C)(=O)C1CCCC1Cc1ccccc1

| ion formed | atom | proton affinity (kJ/mol) |
| --- | --- | --- |
| CP(C)(=[OH+])C1CCCC1Cc1ccccc1 | O | 972.0 |